# Conformers of S[C@@H]1CCCc2ccc(CCc3ccncn3)cc21, computed (isolated molecules, atoms numbered as in the SMILES, hydrogens last, ±0.1 kcal/mol)

{"conformer": "1", "shape": "H20-S1-C2-C3 177°; C8-C9-C10-C11 -80°; C9-C10-C11-C12 -60°; C10-C11-C12-C13 104°", "energy_above_the_lowest_kcal_per_mol": 0.00}
{"conformer": "2", "shape": "H20-S1-C2-C3 77°; C8-C9-C10-C11 -111°; C9-C10-C11-C12 57°; C10-C11-C12-C13 -103°", "energy_above_the_lowest_kcal_per_mol": 0.71}
{"conformer": "3", "shape": "H20-S1-C2-C3 -62°; C8-C9-C10-C11 96°; C9-C10-C11-C12 -62°; C10-C11-C12-C13 106°", "energy_above_the_lowest_kcal_per_mol": 1.12}
{"conformer": "4", "shape": "H20-S1-C2-C3 84°; C8-C9-C10-C11 97°; C9-C10-C11-C12 -60°; C10-C11-C12-C13 103°", "energy_above_the_lowest_kcal_per_mol": 1.21}
{"conformer": "5", "shape": "H20-S1-C2-C3 -63°; C8-C9-C10-C11 78°; C9-C10-C11-C12 -178°; C10-C11-C12-C13 -112°", "energy_above_the_lowest_kcal_per_mol": 2.13}